A distorted molecule: calculated positions (Å), displacements from the relaxed shape (Å), forces (eV/Å, ±0.009) and work on the way back, half of force times distance (eV); atoms in the order of the SMILES, hydrogens last

NCC/C=C/C1CC1

N1: at (-1.956, -1.284, -1.238); moved by (0.001, -0.022, 0.046); force (0.504, 1.031, -2.890); work (0.078)
C2: at (-1.668, -0.087, -2.131); moved by (-0.038, 0.002, -0.041); force (3.116, -0.776, 3.655); work (0.135)
C3: at (-0.080, 0.170, -2.088); moved by (0.043, 0.031, -0.007); force (-1.632, -3.245, 0.449); work (0.087)
C4: at (0.406, 0.497, -0.713); moved by (0.034, -0.027, 0.009); force (-1.122, 1.437, -1.003); work (0.043)
C5: at (1.183, -0.253, 0.037); moved by (0.025, -0.015, -0.005); force (1.097, -1.112, 0.688); work (-0.020)
C6: at (1.667, 0.116, 1.399); moved by (0.042, 0.012, -0.007); force (-5.795, -0.007, -0.362); work (0.120)
C7: at (0.840, 1.079, 2.260); moved by (-0.034, 0.007, -0.010); force (0.934, -0.124, -0.268); work (0.015)
C8: at (0.845, -0.374, 2.591); moved by (-0.012, 0.021, -0.014); force (0.545, -0.871, 0.937); work (0.019)
H9: at (-2.940, -1.372, -1.232); moved by (0.018, 0.019, -0.002); force (-1.089, -0.360, 0.359); work (0.014)
H10: at (-1.634, -1.106, -0.330); moved by (-0.011, 0.022, 0.008); force (0.420, 0.390, 1.410); work (-0.008)
H11: at (-2.095, 0.815, -1.757); moved by (0.035, -0.012, -0.007); force (-0.757, 0.725, 0.192); work (0.018)
H12: at (-1.969, -0.285, -3.090); moved by (-0.007, -0.008, 0.022); force (-0.748, -0.542, -2.246); work (0.020)
H13: at (0.112, 0.928, -2.780); moved by (-0.001, -0.004, 0.014); force (0.569, 1.291, -1.032); work (0.010)
H14: at (0.370, -0.804, -2.442); moved by (-0.003, -0.031, -0.027); force (-0.228, 1.080, 0.275); work (0.020)
H15: at (0.044, 1.482, -0.365); moved by (0.004, -0.004, -0.024); force (0.404, -0.551, 0.108); work (-0.001)
H16: at (1.517, -1.247, -0.332); moved by (0.023, -0.054, 0.021); force (-0.226, 0.764, 0.113); work (0.022)
H17: at (2.637, 0.130, 1.560); moved by (-0.064, 0.027, 0.032); force (4.418, 0.048, 0.587); work (0.131)
H18: at (-0.046, 1.529, 1.856); moved by (-0.011, 0.031, -0.020); force (-0.176, -0.068, -0.168); work (-0.002)
H19: at (1.432, 1.741, 2.869); moved by (-0.014, 0.011, -0.036); force (-0.075, 0.057, 0.196); work (0.003)
H20: at (-0.077, -0.954, 2.427); moved by (-0.022, -0.017, 0.017); force (0.658, 0.371, -0.103); work (0.011)
H21: at (1.447, -0.721, 3.473); moved by (0.029, 0.009, 0.009); force (-0.818, 0.464, -0.900); work (0.014)

Sum of the work: 0.730 eV. Energy above the relaxed shape: 0.714 eV